Computed bond lengths and angles (gas phase, atoms numbered as in the SMILES, hydrogens last)

C=C[C@H](N/C=C\c1ccc(F)cc1)[Si](C)(C)C:

bond: length (Å)
- C1=C2: 1.334
- C2-C3: 1.495
- C3-N4: 1.465
- N4-C5: 1.388
- C5=C6: 1.347
- C6-C7: 1.465
- C7:C8: 1.401
- C8:C9: 1.391
- C9:C10: 1.381
- C10-F11: 1.345
- C10:C12: 1.384
- C12:C13: 1.387
- C3-Si14: 1.903
- Si14-C15: 1.865
- Si14-C16: 1.871
- Si14-C17: 1.863
- C13:C7: 1.402

angle: value (degrees)
- C1-C2-C3: 124.8
- C2-C3-N4: 110.5
- C2-C3-Si14: 109.6
- N4-C3-Si14: 109.7
- C3-N4-C5: 117.3
- N4-C5-C6: 127.2
- C5-C6-C7: 126.8
- C6-C7-C8: 122.9
- C6-C7-C13: 119.4
- C8-C7-C13: 117.7
- C7-C8-C9: 121.4
- C8-C9-C10: 118.7
- C9-C10-F11: 119.1
- C9-C10-C12: 122.0

O=C(O)CC=C=C[SiH3]:

bond: length (Å)
- O1=C2: 1.201
- C2-O3: 1.349
- C2-C4: 1.507
- C4-C5: 1.500
- C5=C6: 1.308
- C6=C7: 1.309
- C7-Si8: 1.858

angle: value (degrees)
- O1-C2-O3: 122.8
- O1-C2-C4: 126.1
- O3-C2-C4: 111.0
- C2-C4-C5: 112.2
- C4-C5-C6: 122.9
- C5-C6-C7: 177.7
- C6-C7-Si8: 120.9

COc1ccc(-c2ccc(F)cc2)[nH]1:

bond: length (Å)
- C1-O2: 1.418
- O2-C3: 1.346
- C3:C4: 1.373
- C4:C5: 1.428
- C5:C6: 1.373
- C6-C7: 1.457
- C7:C8: 1.400
- C8:C9: 1.387
- C9:C10: 1.384
- C10-F11: 1.344
- C10:C12: 1.381
- C12:C13: 1.390
- C6:N14: 1.384
- N14:C3: 1.361
- C13:C7: 1.398

angle: value (degrees)
- C1-O2-C3: 113.3
- O2-C3-C4: 133.5
- O2-C3-N14: 117.3
- C4-C3-N14: 109.2
- C3-C4-C5: 106.0
- C4-C5-C6: 108.5
- C5-C6-C7: 131.2
- C5-C6-N14: 106.9
- C7-C6-N14: 121.9
- C6-C7-C8: 120.2
- C6-C7-C13: 121.5
- C8-C7-C13: 118.3
- C7-C8-C9: 121.2
- C8-C9-C10: 118.7

C#CCCC(=O)OCS:

bond: length (Å)
- C1#C2: 1.205
- C2-C3: 1.461
- C3-C4: 1.524
- C4-C5: 1.502
- C5=O6: 1.205
- C5-O7: 1.346
- O7-C8: 1.429
- C8-S9: 1.797

angle: value (degrees)
- C1-C2-C3: 178.6
- C2-C3-C4: 111.4
- C3-C4-C5: 111.7
- C4-C5-O6: 125.5
- C4-C5-O7: 111.0
- O6-C5-O7: 123.5
- C5-O7-C8: 114.9
- O7-C8-S9: 114.0

C#CCC=C (allylacetylene):

bond: length (Å)
- C1#C2: 1.205
- C2-C3: 1.460
- C3-C4: 1.505
- C4=C5: 1.330

angle: value (degrees)
- C1-C2-C3: 179.5
- C2-C3-C4: 114.4
- C3-C4-C5: 125.4

COC[C@H](O)C(=O)CC#N:

bond: length (Å)
- C1-O2: 1.415
- O2-C3: 1.407
- C3-C4: 1.524
- C4-O5: 1.397
- C4-C6: 1.517
- C6=O7: 1.209
- C6-C8: 1.526
- C8-C9: 1.461
- C9#N10: 1.156

angle: value (degrees)
- C1-O2-C3: 111.6
- O2-C3-C4: 108.0
- C3-C4-O5: 109.3
- C3-C4-C6: 112.6
- O5-C4-C6: 110.0
- C4-C6-O7: 120.2
- C4-C6-C8: 119.2
- O7-C6-C8: 120.7
- C6-C8-C9: 110.2
- C8-C9-N10: 178.8